## Enthalpies of isomers (calculated, isolated molecules, 298.15 K)

### C7H14NO4P (±2 kJ/mol)

isomer: relative enthalpy (kJ/mol)
CC(=O)NCOC(=O)OCP(C)C: 191
CC(=O)NCOC(=O)CP(C)(C)=O: 29
COP(=O)(OC)OCCCCC#N: 0

### C13H17Cl (±1 kJ/mol)

Cc1ccc([C@H]2CC[C@H](CCl)C2)cc1: 2
Cc1ccc([C@H]2CC[C@@H](CCl)C2)cc1: 0

### C6H7N3 (±1.7 kJ/mol)

C=Cc1ccc(N)nn1: 106
C=Cc1ncc(N)cn1: 37
C=Cc1cnc(N)nc1: 0

### C8H12O3 (±0.9 kJ/mol)

CO/C=C\C(=O)OCC1CC1: 23
CO/C=C/C(=O)OCC1CC1: 0